Isomers of C8H11FO3 (computed, isolated molecules, 298.15 K, ±2 kJ/mol)

isomer: relative enthalpy (kJ/mol)
COC(=O)[C@H]1C[C@H](F)CCC1=O: 0
C=C[C@H](CC(=O)O)OC/C=C/F: 151